# Dissociation curves, calculated (gas phase, molecules kept rigid in the shapes that they have in contact, zero with the same shapes far apart, ±0.004 eV)

## CBC(C)(C)C and CCl, B···Cl

| distance (Å) | interaction energy (eV) |
| --- | --- |
| 2.38 | -0.124 |
| 2.58 | -0.207 |
| 2.78 | -0.227 |
| 2.98 | -0.216 |
| 3.18 | -0.192 |
| 3.48 | -0.149 |
| 3.78 | -0.111 |
| 4.28 | -0.066 |
| 4.78 | -0.040 |
| 5.78 | -0.015 |
| 6.78 | -0.007 |
| 8.78 | -0.002 |

## C=C(C)C(Cl)Cl and CS, Cl···S

| distance (Å) | interaction energy (eV) |
| --- | --- |
| 3.52 | -0.112 |
| 3.72 | -0.168 |
| 3.92 | -0.181 |
| 4.12 | -0.173 |
| 4.32 | -0.155 |
| 4.62 | -0.123 |
| 4.92 | -0.094 |
| 5.42 | -0.059 |
| 5.92 | -0.037 |
| 6.92 | -0.017 |
| 7.92 | -0.009 |
| 9.92 | -0.003 |

## c1ccccc1 and OC=O, C···H

| distance (Å) | interaction energy (eV) |
| --- | --- |
| 2.04 | -0.125 |
| 2.24 | -0.197 |
| 2.44 | -0.213 |
| 2.64 | -0.203 |
| 2.84 | -0.182 |
| 3.14 | -0.146 |
| 3.44 | -0.114 |
| 3.94 | -0.073 |
| 4.44 | -0.048 |
| 5.44 | -0.021 |
| 6.44 | -0.009 |
| 8.44 | -0.002 |